Isomers, computed (isolated molecules, 298.15 K)

C15H21NO (±1.1 kJ/mol):

isomer,relative enthalpy (kJ/mol)
NC[C@@H]1C[C@H](Cc2ccccc2)CC[C@H]1C=O,0.0
NC[C@@H]1C[C@H](Cc2ccccc2)CC[C@@H]1C=O,5.3
NC[C@@H]1C[C@@H](Cc2ccccc2)CC[C@H]1C=O,5.4
NC[C@@H]1C[C@@H](Cc2ccccc2)CC[C@@H]1C=O,8.4

C5H11NO2 (±0.8 kJ/mol):

isomer,relative enthalpy (kJ/mol)
C[C@@H]1C[C@H](NO)CO1,0.0
C[C@@H]1C[C@@H](NO)CO1,3.1

C11H21N5S (±3 kJ/mol):

isomer,relative enthalpy (kJ/mol)
CN[C@@H]1CCS[C@@H](Cn2cnc(C)n2)CCN1,0.0
CN(C)[C@@H]1CN[C@@H](/N=N/[C@@H]2N[C@@H]3SCC[C@H]23)C1,192.7

C17H21ClN2OS (±4 kJ/mol):

isomer,relative enthalpy (kJ/mol)
CCOCc1nc2c(c3cccc(Cl)c13)C[C@@H](NC)SCC2,0.0
CC(C)(C)[C@@]1(C)c2conc2C[C@@H]1[C@@H](S)c1ccc(Cl)nc1,97.8

C10H9FN2 (±1 kJ/mol):

isomer,relative enthalpy (kJ/mol)
C/N=C(/CF)c1ccc(C#N)cc1,0.0
C/N=C(\CF)c1ccc(C#N)cc1,2.2

C12H13NO2 (±1 kJ/mol):

isomer,relative enthalpy (kJ/mol)
CC(=O)N/C=C/C=C/C=C/c1ccco1,0.0
CC(=O)N/C=C/C=C\C=C\c1ccco1,2.0
CC(=O)N/C=C/C=C/C=C\c1ccco1,4.0
CC(=O)N/C=C/C=C\C=C/c1ccco1,11.3

C11H15NO2 (±3 kJ/mol):

isomer,relative enthalpy (kJ/mol)
CCc1cccc(C(=O)OCCN)c1,0.0
CCCN(C=O)COc1ccccc1,47.6
COc1ccc(/C=C/N(C)CO)cc1,153.9

C12H18N2O2 (±1.1 kJ/mol):

isomer,relative enthalpy (kJ/mol)
OCCc1cnoc1/C=C/N1CCCCC1,0.0
OCCc1cnoc1/C=C\N1CCCCC1,25.2